## Computed vibrations of CSc1ncc(CO/C(=N/O)c2ccns2)s1, C9H9N3O2S3 (gas phase, harmonic)

Vibrational wavenumbers, cm⁻¹: 22, 27, 31, 59, 64, 98, 111, 158, 164, 178, 197, 202, 266, 279, 286, 319, 338, 357, 404, 465, 491, 532, 579, 597, 610, 630, 679, 688, 720, 737, 746, 788, 803, 845, 851, 878, 932, 975, 984, 991, 1003, 1044, 1064, 1067, 1140, 1182, 1219, 1255, 1259, 1296, 1321, 1342, 1358, 1389, 1422, 1450, 1460, 1463, 1484, 1504, 1539, 1589, 1684, 3054, 3064, 3103, 3165, 3170, 3210, 3219, 3248, 3852
Zero-point energy: 112.5 kcal/mol
Entropy at 298.15 K (vibrations below 60 cm^-1 counted as 60): 562.6 J/(mol K)
Rotational constants (GHz): 0.902, 0.131, 0.120